# Enthalpies of isomers, calculated (gas phase, 298.15 K, from a machine-learned potential, ±1.3 kJ/mol)

## C13H14N4O5

| isomer | ΔH relative to the lowest isomer listed (kJ/mol) |
| --- | --- |
| O=C(CN(O)c1ccc([C@@H](O)c2ccnnn2)o1)[C@@H]1CCO1 | 13.8 |
| O=C(CN(O)c1ccc([C@@H](O)c2ccnnn2)o1)[C@H]1CCO1 | 0.0 |

## C13H20N4O2S

| isomer | ΔH relative to the lowest isomer listed (kJ/mol) |
| --- | --- |
| O=C(O[C@@H]1CS[C@@H]2CCNCCC[C@@H]2C1)c1nnc[nH]1 | 0.0 |
| O=C(O[C@@H]1CS[C@H]2CCNCCC[C@@H]2C1)c1nnc[nH]1 | 6.2 |
| O=C(O[C@@H]1CS[C@@H]2CCNCCC[C@H]2C1)c1nnc[nH]1 | 1.2 |
| O=C(O[C@@H]1CS[C@H]2CCNCCC[C@H]2C1)c1nnc[nH]1 | 6.4 |

## C7H10FNO2

| isomer | ΔH relative to the lowest isomer listed (kJ/mol) |
| --- | --- |
| NC(=O)[C@@H]1C[C@H](F)CCC1=O | 5.1 |
| NC(=O)[C@@H]1C[C@@H](F)CCC1=O | 0.0 |